## Computed reaction thermochemistry (gas phase, 298.15 K, machine-learned potential, ±0.03 eV)

reaction: type; reaction enthalpy (eV); ΔG (eV)
CC(=O)C(NC(=O)c1ccccc1)[N+](=O)[O-] + ClCl = CC(=O)C(NC(=O)c1ccccc1Cl)[N+](=O)[O-] + Cl: chlorination of the aromatic ring; -1.140; -1.109
CC(=O)C(NC(=O)c1ccccc1)[N+](=O)[O-] + ClCl = CC(=O)C(NC(=O)c1ccc(Cl)cc1)[N+](=O)[O-] + Cl: chlorination of the aromatic ring; -1.258; -1.230
CC(=O)C(NC(=O)c1ccccc1)[N+](=O)[O-] + O = CC(O)(O)C(NC(=O)c1ccccc1)[N+](=O)[O-]: hydration of the carbonyl group; -0.387; 0.151
CC(=O)C(NC(=O)c1ccccc1)[N+](=O)[O-] + O = CC(=O)C(N)[N+](=O)[O-] + O=C(O)c1ccccc1: hydrolysis of the C(=O)-N bond; 0.108; 0.027
CC(=O)C(NC(=O)c1ccccc1)[N+](=O)[O-] + ClCl = O=C(NC(C(=O)CCl)[N+](=O)[O-])c1ccccc1 + Cl: chlorination of a saturated carbon; -0.984; -0.949
CC(=O)C(NC(=O)c1ccccc1)[N+](=O)[O-] + CO = COC(C)(O)C(NC(=O)c1ccccc1)[N+](=O)[O-]: addition of methanol to the carbonyl group; -0.552; 0.054
CC(=O)C(NC(=O)c1ccccc1)[N+](=O)[O-] + O[N+](=O)[O-] = CC(=O)C(NC(=O)c1cccc([N+](=O)[O-])c1)[N+](=O)[O-] + O: nitration of the aromatic ring with nitric acid; -1.260; -1.186
CC(=O)C(NC(=O)c1ccccc1)[N+](=O)[O-] + O[N+](=O)[O-] = CC(=O)C(NC(=O)c1ccccc1[N+](=O)[O-])[N+](=O)[O-] + O: nitration of the aromatic ring with nitric acid; -1.066; -0.996
CS(=O)(=O)c1cccc2ccc(C(N)=O)cc12 + ClCl = NC(=O)c1ccc2cccc(S(=O)(=O)CCl)c2c1 + Cl: chlorination of a saturated carbon; -0.990; -0.953
CS(=O)(=O)c1cccc2ccc(C(N)=O)cc12 + ClCl = CS(=O)(=O)c1cccc2c(Cl)cc(C(N)=O)cc12 + Cl: chlorination of the aromatic ring; -1.224; -1.196
CS(=O)(=O)c1cccc2ccc(C(N)=O)cc12 + ClCl = CS(=O)(=O)c1c(Cl)ccc2ccc(C(N)=O)cc12 + Cl: chlorination of the aromatic ring; -0.908; -0.877
CS(=O)(=O)c1cccc2ccc(C(N)=O)cc12 + O[N+](=O)[O-] = CS(=O)(=O)c1ccc([N+](=O)[O-])c2ccc(C(N)=O)cc12 + O: nitration of the aromatic ring with nitric acid; -1.030; -0.971
CS(=O)(=O)c1cccc2ccc(C(N)=O)cc12 + C = Cc1ccc2cccc(S(C)(=O)=O)c2c1 + NC=O: exchange of groups with methane; 0.370; 0.241
CS(=O)(=O)c1cccc2ccc(C(N)=O)cc12 + O = CS(=O)(=O)c1cccc2ccc(C(=O)O)cc12 + N: hydrolysis of the C(=O)-N bond; 0.060; 0.065
CS(=O)(=O)c1cccc2ccc(C(N)=O)cc12 + O[N+](=O)[O-] = CS(=O)(=O)c1cc([N+](=O)[O-])cc2ccc(C(N)=O)cc12 + O: nitration of the aromatic ring with nitric acid; -1.208; -1.145
CCN1CCOC(S)C1 + ClCl = CCN1CC(S)OC(Cl)C1 + Cl: chlorination of a saturated carbon; -1.278; -1.275
CCN1CCOC(S)C1 + ClCl = SC1CN(CCCl)CCO1 + Cl: chlorination of a saturated carbon; -1.195; -1.183
CCN1CCOC(S)C1 + C = CC + CN1CCOC(S)C1: exchange of groups with methane; 0.157; 0.128
CC(=O)COC(=O)C(O)[N+](=O)[O-] + ClCl = CC(=O)C(Cl)OC(=O)C(O)[N+](=O)[O-] + Cl: chlorination of a saturated carbon; -1.098; -1.067
CC(=O)COC(=O)C(O)[N+](=O)[O-] + ClCl = O=C(CCl)COC(=O)C(O)[N+](=O)[O-] + Cl: chlorination of a saturated carbon; -1.045; -0.999
CC(=O)COC(=O)C(O)[N+](=O)[O-] + O = CC(=O)CO + O=C(O)C(O)[N+](=O)[O-]: hydrolysis of the C(=O)-O bond; 0.078; 0.003
CC(=O)COC(=O)C(O)[N+](=O)[O-] + C#N = CC(O)(C#N)COC(=O)C(O)[N+](=O)[O-]: addition of hydrogen cyanide to the carbonyl group; -0.504; 0.031
CC(=O)COC(=O)C(O)[N+](=O)[O-] + C = CC(=O)COC=O + CC(O)[N+](=O)[O-]: exchange of groups with methane; 0.062; -0.042
CC(=O)COC(=O)C(O)[N+](=O)[O-] + CN = CN=C(C)COC(=O)C(O)[N+](=O)[O-] + O: imine formation with methylamine; -0.119; -0.021
CC(=O)COC(=O)C(O)[N+](=O)[O-] + NO = CC(COC(=O)C(O)[N+](=O)[O-])=NO + O: oxime formation; -0.495; -0.401
CC(=O)COC(=O)C(O)[N+](=O)[O-] + 3 [H][H] = CC(=O)COC(=O)C(N)O + 2 O: reduction of the nitro group with hydrogen; -4.804; -4.659
C=CC(CO)OP(=O)(O)O + O = CC(O)C(CO)OP(=O)(O)O: addition of water to the C=C bond; -0.688; -0.159
C=CC(CO)OP(=O)(O)O + C = C=CCOP(=O)(O)O + CCO: exchange of groups with methane; 0.372; 0.236
C=CC(CO)OP(=O)(O)O + [H][H] = CCC(CO)OP(=O)(O)O: hydrogenation of the C=C bond; -1.483; -1.078
C=CC(CO)OP(=O)(O)O + Br = CC(Br)C(CO)OP(=O)(O)O: addition of hydrogen bromide to the C=C bond; -0.863; -0.352
C=CC(CO)OP(=O)(O)O + C=CC=C = O=P(O)(O)OC(CO)C1CC=CCC1: Diels-Alder reaction with 1,3-butadiene; -1.840; -1.163
C=CC(CO)OP(=O)(O)O + Cl = O=P(O)(O)OC(CO)CCCl: addition of hydrogen chloride to the C=C bond; -0.697; -0.190
C=CC(CO)OP(=O)(O)O + Br = O=P(O)(O)OC(CO)CCBr: addition of hydrogen bromide to the C=C bond; -0.812; -0.353
C=CC(CO)OP(=O)(O)O + O = C=CC(O)CO + O=P(O)(O)O: hydrolysis of the phosphate; 0.142; 0.066
O=C=C(Cl)Cc1ccncc1 + ClCl = O=C=C(Cl)Cc1ccncc1Cl + Cl: chlorination of the aromatic ring; -1.275; -1.239
O=C=C(Cl)Cc1ccncc1 + C = CCc1ccncc1 + O=C=CCl: exchange of groups with methane; 0.198; 0.095
O=C=C(Cl)Cc1ccncc1 + O[N+](=O)[O-] = O=C=C(Cl)Cc1ccnc([N+](=O)[O-])c1 + O: nitration of the aromatic ring with nitric acid; -1.237; -1.167
O=C=C(Cl)Cc1ccncc1 + O[N+](=O)[O-] = O=C=C(Cl)Cc1ccncc1[N+](=O)[O-] + O: nitration of the aromatic ring with nitric acid; -1.161; -1.077
O=C=C(Cl)Cc1ccncc1 + ClCl = O=C=C(Cl)Cc1ccnc(Cl)c1 + Cl: chlorination of the aromatic ring; -1.333; -1.302
O=C=C(Cl)Cc1ccncc1 + C = CC(Cl)=C=O + Cc1ccncc1: exchange of groups with methane; 0.074; -0.058
O=C=C(Cl)Cc1ccncc1 + ClCl = O=C=C(Cl)C(Cl)c1ccncc1 + Cl: chlorination of a saturated carbon; -1.162; -1.133